## Geometry (computed, gas phase, Å, at the energy minimum)

### O=C(O)/C(=N/O)[C@H]1CCCN[C@H]1NCc1ccncn1, C12H17N5O3

Rotational constants (GHz): 0.588, 0.192, 0.177

37
O=C(O)/C(=N/O)[C@H]1CCCN[C@H]1NCc1ccncn1
H -1.47 -1.95 0.49
H 1.68 4.37 -1.10
O 1.75 3.43 -0.91
C 2.32 -1.17 1.86
H -1.04 0.75 0.94
H -0.55 0.19 -1.24
C 1.59 0.94 -0.04
C -1.20 -1.56 -0.49
C 0.07 1.97 1.91
O 0.40 2.51 2.93
N -2.33 -0.50 -2.34
H -3.32 0.36 -3.92
C 3.03 0.80 0.48
C 0.89 2.09 0.64
C -4.66 -1.84 -1.97
H -0.56 -2.31 -0.97
C 0.89 -0.42 0.06
H 4.09 0.02 2.19
N 0.95 -1.06 1.37
H -5.61 -2.35 -1.85
C -2.43 -1.37 -1.33
H 0.39 -0.54 2.03
H 3.52 1.77 0.48
C -3.60 -2.07 -1.10
N -4.58 -0.97 -2.99
H 2.59 0.84 2.59
H 2.29 -1.61 2.85
N 0.96 3.30 0.24
H 3.58 0.16 -0.22
H 1.64 1.20 -1.10
O -1.03 1.22 1.82
H 2.85 -1.87 1.21
H 1.43 -1.10 -0.62
C 3.06 0.17 1.87
N -0.50 -0.29 -0.34
C -3.41 -0.35 -3.11
H -3.69 -2.77 -0.28

### O=C(O)/C(=N\O)[C@H]1CCCN[C@H]1NCc1ccncn1, C12H17N5O3

Rotational constants (GHz): 0.618, 0.201, 0.185

37
O=C(O)/C(=N\O)[C@H]1CCCN[C@H]1NCc1ccncn1
C 2.69 1.42 -0.96
C -3.33 -2.30 -0.95
H 0.81 1.95 0.71
O 1.73 2.26 -1.36
H -5.74 -0.96 0.72
H 1.16 -1.66 -0.46
C 0.91 0.86 2.42
C 2.16 -1.00 1.32
C 2.28 0.22 2.22
N 0.27 1.22 1.16
O 3.43 -0.03 -2.94
N -0.41 0.55 -1.00
N -4.49 -2.23 -0.31
H 0.25 0.16 2.95
H 2.70 -0.08 3.19
C 0.14 0.08 0.27
H -4.22 1.03 0.48
H 0.98 1.76 3.04
C -2.77 -0.13 -0.64
C 1.44 -0.71 -0.00
N -2.45 -1.32 -1.14
C -1.79 1.00 -0.88
H -0.40 -0.24 -1.65
C -3.96 0.07 0.06
H 1.58 -1.77 1.84
H 3.64 -0.69 -3.61
H -3.06 -3.27 -1.36
H 3.14 -1.44 1.11
N 2.67 -0.76 -2.03
H -1.85 1.73 -0.08
C 2.31 -0.04 -1.04
O 3.75 1.79 -0.55
H 0.89 1.74 -1.48
H 2.96 0.95 1.78
C -4.80 -1.03 0.19
H -0.54 -0.62 0.77
H -2.07 1.50 -1.81